# Isomers (computed, gas phase, 298.15 K, ±3 kJ/mol)

## C19H29N

isomer: relative enthalpy (kJ/mol)
c1ccc(CCCCC[C@@H]2CC[C@H]3CCC[C@@H]3C2)nc1: 0
c1ccc(CC[C@@H]2CCC[C@H]3CCCCN[C@@H]3C2)cc1: 48
CC(C)(C)[C@@H]1CCCCC[C@@H](/C=N/c2ccccc2)C1: 78

## C12H15BO2

OB(O)[C@@H]1C=CCC[C@H]1c1ccccc1: 0
OB(O)[C@@H]1CCC=C[C@H]1c1ccccc1: 3
OB(O)c1cccc(/C=C/C2CCC2)c1: 83
Cc1ccc([C@@H]2C[C@@H]2/C=C/B(O)O)cc1: 85
OB(O)[C@@H]1C[C@H]1/C=C/Cc1ccccc1: 95
C#Cc1cc(B(O)O)cc(C(C)(C)C)c1: 103